One bond to hydrogen stretched or pressed, computed positions (bohr) and forces (hartree/bohr, ±0.00018). Atoms in the order of the SMILES, hydrogens last

molecule,bond,relaxed length (bohr),length (bohr),"force on H, away from its neighbour (hartree/bohr)",energy above the relaxed shape (hartree)
CC(=O)CCC=C=C[C@H]1CO1,C9–H21,2.049,2.253,-0.0529,0.0060
C/N=C(\CCOC)P(C)C,C10–H25,2.061,2.473,-0.0753,0.0191
CC(=O)[C@H](CO)OP(=O)(O)O,C4–H15,2.064,2.270,-0.0501,0.0057
O=[N+]([O-])C(=S)CO,O7–H10,1.822,2.369,-0.1047,0.0402
CCCC(=O)C(=O)CCO,C1–H13,2.057,2.468,-0.0770,0.0194
C=C(C)CC(=O)/N=C/C(C)(C)C,C12–H27,2.057,1.893,0.0728,0.0055

# CC(=O)CCC=C=C[C@H]1CO1

atom x y z Fx Fy Fz
C1 -4.118 -6.507 -2.615 0.0004 0.0002 0.0000
C2 -3.648 -3.700 -2.710 -0.0001 -0.0007 0.0001
O3 -5.356 -2.183 -2.560 -0.0003 0.0004 0.0000
C4 -0.925 -2.883 -3.017 0.0003 0.0002 -0.0007
C5 -0.526 -0.044 -2.762 -0.0001 0.0003 -0.0002
C6 -1.060 0.885 -0.125 -0.0006 0.0001 0.0003
C7 0.705 1.639 1.432 0.0004 0.0001 0.0004
C8 2.489 2.426 2.960 -0.0015 0.0005 -0.0022
C9 3.313 5.090 3.085 -0.0210 0.0322 -0.0310
C10 4.445 6.122 5.386 -0.0008 0.0015 0.0004
O11 5.988 5.484 3.267 -0.0014 -0.0005 -0.0010
H12 -3.231 -7.437 -4.225 -0.0001 0.0000 0.0000
H13 -3.254 -7.287 -0.914 -0.0002 0.0001 0.0000
H14 -6.133 -6.882 -2.602 -0.0001 0.0000 0.0000
H15 -0.311 -3.533 -4.883 -0.0001 0.0000 0.0003
H16 0.231 -3.911 -1.650 0.0001 -0.0003 0.0002
H17 1.415 0.417 -3.267 0.0000 -0.0001 0.0001
H18 -1.778 0.928 -4.079 0.0001 -0.0002 0.0002
H19 -3.014 0.875 0.494 0.0006 0.0000 -0.0002
H20 3.449 1.105 4.197 0.0004 0.0001 0.0003
H21 2.264 6.504 1.679 0.0240 -0.0335 0.0331
H22 4.291 8.124 5.778 -0.0001 -0.0002 -0.0001
H23 4.668 4.899 7.012 -0.0001 -0.0001 0.0001

# C/N=C(\CCOC)P(C)C

atom x y z Fx Fy Fz
C1 1.349 -1.458 4.360 0.0004 0.0000 0.0002
N2 1.769 0.491 2.451 0.0000 0.0000 -0.0004
C3 0.100 0.856 0.756 -0.0001 -0.0009 0.0001
C4 -2.369 -0.564 0.470 0.0003 -0.0003 0.0002
C5 -2.201 -2.607 -1.541 0.0000 0.0002 0.0000
O6 -0.451 -4.449 -0.737 -0.0001 -0.0001 0.0001
C7 -0.106 -6.338 -2.580 0.0004 -0.0005 -0.0001
P8 0.714 3.213 -1.736 -0.0001 0.0027 0.0039
C9 3.740 4.484 -0.676 0.0003 -0.0007 -0.0010
C10 -1.410 5.725 -0.588 0.0146 0.0124 0.0628
H11 3.041 -1.613 5.514 -0.0004 0.0001 -0.0003
H12 -0.224 -0.949 5.597 -0.0001 0.0001 0.0001
H13 0.946 -3.284 3.498 0.0001 0.0002 0.0000
H14 -3.847 0.758 -0.104 -0.0002 0.0002 0.0000
H15 -2.946 -1.413 2.255 0.0000 0.0003 -0.0002
H16 -1.591 -1.785 -3.342 0.0000 -0.0001 0.0000
H17 -4.061 -3.473 -1.826 -0.0001 -0.0001 -0.0001
H18 1.263 -7.676 -1.838 -0.0002 0.0002 -0.0002
H19 0.613 -5.533 -4.343 0.0000 0.0001 0.0000
H20 -1.878 -7.328 -2.978 -0.0001 0.0001 0.0000
H21 3.697 4.959 1.324 -0.0006 0.0000 0.0001
H22 4.172 6.154 -1.802 -0.0001 0.0002 0.0000
H23 5.213 3.084 -0.981 0.0002 -0.0001 -0.0001
H24 -3.376 5.159 -0.796 -0.0004 0.0005 0.0036
H25 -0.960 6.276 1.780 -0.0146 -0.0159 -0.0722
H26 -1.121 7.408 -1.738 0.0009 0.0014 0.0034

# CC(=O)[C@H](CO)OP(=O)(O)O

atom x y z Fx Fy Fz
C1 0.776 2.829 -4.006 0.0005 0.0000 0.0002
C2 -0.336 0.761 -2.424 -0.0016 0.0023 -0.0001
O3 -0.800 -1.315 -3.281 -0.0001 -0.0006 0.0002
C4 -0.823 1.403 0.335 -0.0295 0.0334 0.0019
C5 1.640 2.259 1.607 -0.0017 0.0019 0.0006
O6 3.774 0.914 0.802 -0.0004 -0.0001 -0.0004
O7 -2.115 -0.574 1.624 0.0003 0.0025 -0.0009
P8 -1.023 -3.314 2.172 0.0000 -0.0004 0.0005
O9 1.698 -3.363 2.595 0.0000 0.0000 0.0001
O10 -2.117 -5.032 0.020 0.0000 -0.0001 -0.0004
O11 -2.566 -4.205 4.540 0.0007 0.0003 -0.0003
H12 2.773 2.979 -3.520 0.0000 0.0000 -0.0001
H13 -0.119 4.638 -3.608 0.0000 0.0000 0.0000
H14 0.586 2.353 -5.991 -0.0001 -0.0001 0.0000
H15 -2.284 3.140 0.386 0.0322 -0.0384 -0.0016
H16 1.361 2.150 3.651 0.0001 -0.0001 -0.0002
H17 1.951 4.234 1.110 0.0001 -0.0003 0.0001
H18 3.583 -0.794 1.450 0.0000 -0.0004 0.0002
H19 -1.831 -4.187 -1.592 -0.0001 0.0000 0.0001
H20 -4.258 -4.721 4.139 -0.0005 -0.0001 0.0000

# O=[N+]([O-])C(=S)CO

atom x y z Fx Fy Fz
O1 -3.311 -3.627 1.236 -0.0005 -0.0007 0.0006
N2 -2.312 -2.107 -0.154 0.0015 0.0007 -0.0003
O3 -3.045 -1.473 -2.254 -0.0001 -0.0003 0.0005
C4 0.080 -0.823 0.732 -0.0030 -0.0008 -0.0017
S5 1.754 -2.064 2.909 0.0019 0.0013 -0.0004
C6 0.629 1.558 -0.706 0.0089 -0.0014 0.0049
O7 2.592 2.969 0.351 0.0599 -0.0569 0.0508
H8 -1.077 2.715 -0.752 -0.0005 0.0005 0.0011
H9 1.031 1.013 -2.662 -0.0001 -0.0009 -0.0004
H10 3.976 1.497 1.587 -0.0678 0.0585 -0.0551

# CCCC(=O)C(=O)CCO

atom x y z Fx Fy Fz
C1 2.695 -4.566 3.646 0.0125 -0.0331 0.0548
C2 -0.145 -4.301 3.278 -0.0004 -0.0019 0.0042
C3 -0.824 -2.920 0.853 0.0013 0.0003 -0.0001
C4 -0.257 -0.139 0.945 0.0001 0.0013 0.0004
O5 0.424 0.990 2.816 -0.0001 -0.0007 -0.0005
C6 -0.630 1.351 -1.523 0.0001 0.0000 -0.0005
O7 -1.280 0.237 -3.420 0.0001 0.0001 0.0003
C8 -0.174 4.151 -1.421 -0.0003 -0.0004 0.0004
C9 -0.424 5.383 -3.997 0.0001 -0.0002 -0.0003
O10 -2.904 5.187 -4.972 0.0000 -0.0002 0.0001
H11 3.542 -5.597 2.074 0.0007 -0.0021 0.0033
H12 3.600 -2.723 3.771 0.0008 -0.0015 0.0035
H13 3.206 -5.800 5.721 -0.0153 0.0385 -0.0649
H14 -1.014 -6.168 3.230 0.0000 0.0001 -0.0001
H15 -0.965 -3.295 4.880 0.0003 -0.0003 -0.0005
H16 -2.836 -3.091 0.408 0.0001 -0.0003 0.0003
H17 0.148 -3.716 -0.783 0.0000 -0.0001 -0.0005
H18 1.689 4.474 -0.591 -0.0001 0.0001 -0.0001
H19 -1.529 4.960 -0.089 0.0001 0.0001 0.0000
H20 -0.015 7.391 -3.841 0.0000 0.0001 0.0000
H21 0.945 4.555 -5.305 -0.0001 0.0001 0.0001
H22 -3.174 3.429 -5.336 0.0001 0.0004 0.0000

# C=C(C)CC(=O)/N=C/C(C)(C)C

atom x y z Fx Fy Fz
C1 -0.400 -4.060 4.191 0.0002 -0.0002 -0.0001
C2 1.565 -4.122 2.613 -0.0002 -0.0002 0.0003
C3 1.691 -5.881 0.397 -0.0001 0.0003 -0.0005
C4 3.794 -2.378 2.940 -0.0004 -0.0003 -0.0002
C5 3.955 -0.529 0.762 0.0006 0.0003 -0.0001
O6 5.674 -0.473 -0.740 -0.0002 -0.0001 0.0001
N7 1.931 1.199 0.702 -0.0002 0.0002 0.0004
C8 0.561 1.235 -1.267 -0.0005 0.0002 0.0000
C9 -1.629 3.000 -1.625 0.0007 0.0014 -0.0013
C10 -3.997 1.376 -1.976 -0.0001 -0.0007 0.0001
C11 -1.137 4.519 -4.038 -0.0002 -0.0004 -0.0003
C12 -1.941 4.759 0.627 0.0114 0.0360 -0.0572
H13 -0.451 -2.766 5.770 0.0000 0.0001 0.0001
H14 -1.995 -5.313 3.940 0.0000 0.0000 -0.0001
H15 -0.008 -7.029 0.256 0.0000 -0.0001 0.0001
H16 1.921 -4.833 -1.368 -0.0001 -0.0001 0.0002
H17 3.324 -7.130 0.547 0.0002 0.0000 0.0002
H18 3.600 -1.312 4.689 0.0000 0.0003 0.0003
H19 5.556 -3.440 2.969 0.0002 -0.0001 -0.0001
H20 0.922 -0.075 -2.831 0.0002 -0.0002 -0.0003
H21 -5.626 2.580 -2.348 -0.0001 0.0002 -0.0001
H22 -4.383 0.263 -0.285 0.0000 0.0001 -0.0002
H23 -3.782 0.083 -3.569 -0.0001 0.0002 0.0003
H24 0.537 5.700 -3.839 0.0002 0.0001 0.0002
H25 -0.863 3.277 -5.660 0.0000 -0.0001 -0.0002
H26 -2.749 5.740 -4.433 0.0000 -0.0001 0.0000
H27 -2.252 3.778 2.216 -0.0119 -0.0380 0.0609
H28 -0.252 5.899 0.912 0.0000 0.0005 -0.0013
H29 -3.539 6.018 0.305 0.0003 0.0007 -0.0011